## Geometry, computed (gas phase, Å, at the energy minimum)

### CC(C)(C)COC(=O)c1cccc(C(N)=O)c1, C13H17NO3

Rotational constants (GHz): 1.310, 0.185, 0.169

34
CC(C)(C)COC(=O)c1cccc(C(N)=O)c1 C13H17NO3
C -2.7008 2.4673 -2.7575
C -2.3681 1.5131 -1.6130
C -3.0258 0.1588 -1.8637
C -2.8610 2.0990 -0.2926
C -0.8567 1.3629 -1.5872
O -0.4997 0.4703 -0.5177
C 0.8115 0.2352 -0.3890
O 1.6530 0.7253 -1.1027
C 1.1116 -0.6977 0.7306
C 0.1182 -1.2049 1.5646
C 0.4597 -2.0843 2.5864
C 1.7836 -2.4554 2.7746
C 2.7829 -1.9397 1.9488
C 4.1893 -2.3850 2.2075
N 5.1732 -1.6363 1.6363
O 4.4312 -3.3733 2.8745
C 2.4413 -1.0642 0.9244
H -2.2371 3.4428 -2.6043
H -3.7789 2.6138 -2.8230
H -2.3559 2.0710 -3.7134
H -4.1093 0.2699 -1.9130
H -2.6864 -0.2696 -2.8080
H -2.7909 -0.5452 -1.0667
H -2.4033 3.0712 -0.1035
H -3.9425 2.2341 -0.3212
H -2.6210 1.4413 0.5415
H -0.4844 0.9493 -2.5250
H -0.3660 2.3225 -1.4195
H -0.9095 -0.9141 1.4082
H -0.3090 -2.4825 3.2327
H 2.0695 -3.1473 3.5533
H 6.1155 -1.8709 1.8913
H 4.9900 -0.7071 1.3104
H 3.1757 -0.6703 0.2360

### CC(C)(C)COC(=O)c1cccc(C=O)c1, C13H16O3

Rotational constants (GHz): 1.552, 0.209, 0.193

32
CC(C)(C)COC(=O)c1cccc(C=O)c1 C13H16O3
C -1.5851 -1.5525 2.3194
C -2.0416 -1.8510 0.8939
C -2.6445 -3.2523 0.8291
C -3.0784 -0.8234 0.4481
C -0.8516 -1.8365 -0.0497
O -0.2513 -0.5294 -0.0157
C 0.8204 -0.3781 -0.8027
O 1.2706 -1.2537 -1.5002
C 1.3938 0.9928 -0.7196
C 0.8495 1.9796 0.0989
C 1.4251 3.2481 0.1421
C 2.5402 3.5326 -0.6298
C 3.0863 2.5433 -1.4511
C 4.2770 2.8301 -2.2809
O 4.8437 3.8981 -2.3079
C 2.5154 1.2782 -1.4951
H -1.1439 -0.5593 2.3905
H -2.4325 -1.5991 3.0038
H -0.8426 -2.2802 2.6502
H -3.5080 -3.3198 1.4908
H -1.9215 -4.0073 1.1408
H -2.9753 -3.4930 -0.1820
H -3.4148 -1.0268 -0.5696
H -3.9483 -0.8568 1.1046
H -2.6688 0.1853 0.4763
H -0.1022 -2.5714 0.2464
H -1.1557 -2.0533 -1.0744
H -0.0191 1.7526 0.6985
H 0.9989 4.0088 0.7801
H 3.0043 4.5086 -0.6140
H 4.6314 1.9842 -2.8954
H 2.9286 0.5016 -2.1256

### CC(C)(C)COC(=O)c1cccc(O)c1, C12H16O3

Rotational constants (GHz): 1.569, 0.260, 0.235

31
CC(C)(C)COC(=O)c1cccc(O)c1 C12H16O3
C -0.3700 -2.9097 0.6905
C -1.5449 -2.1856 0.0389
C -2.4149 -3.1874 -0.7162
C -2.3808 -1.4774 1.1017
C -1.0364 -1.1801 -0.9800
O -0.2141 -0.2160 -0.3027
C 0.3017 0.7409 -1.0848
O 0.1027 0.8108 -2.2736
C 1.1432 1.7016 -0.3214
C 1.3439 1.5854 1.0509
C 2.1418 2.5223 1.6997
C 2.7340 3.5605 0.9955
C 2.5286 3.6652 -0.3780
O 3.1366 4.6997 -1.0232
C 1.7340 2.7402 -1.0384
H -0.7307 -3.6561 1.3986
H 0.2363 -3.4201 -0.0594
H 0.2699 -2.2115 1.2276
H -3.2624 -2.6920 -1.1915
H -1.8442 -3.7032 -1.4896
H -2.8062 -3.9369 -0.0284
H -1.7825 -0.7528 1.6518
H -2.7815 -2.2010 1.8124
H -3.2200 -0.9494 0.6461
H -0.4403 -1.6674 -1.7532
H -1.8611 -0.6566 -1.4648
H 0.8844 0.7767 1.5968
H 2.3053 2.4426 2.7647
H 3.3537 4.2942 1.4903
H 2.9144 4.6589 -1.9558
H 1.5597 2.8042 -2.1046

### CC(C)(C)c1cccc(C(=O)OCC2CC2)c1, C15H20O2

Rotational constants (GHz): 1.101, 0.203, 0.187

37
CC(C)(C)c1cccc(C(=O)OCC2CC2)c1 C15H20O2
C -2.1092 2.2414 1.8568
C -0.8727 1.8412 2.6572
C 0.0121 3.0806 2.8317
C -1.3281 1.3449 4.0339
C -0.0706 0.7459 1.9629
C 1.0876 0.2423 2.5693
C 1.8475 -0.7516 1.9686
C 1.4714 -1.2740 0.7365
C 0.3258 -0.7842 0.1193
C -0.1289 -1.2818 -1.2068
O -1.0890 -0.8481 -1.7971
O 0.6512 -2.2737 -1.6671
C 0.3381 -2.7786 -2.9805
C 1.1333 -2.0713 -4.0293
C 0.5905 -2.0423 -5.4313
C 0.6150 -0.7857 -4.6081
C -0.4349 0.2153 0.7295
H -2.6476 3.0227 2.3935
H -2.7885 1.3999 1.7189
H -1.8429 2.6330 0.8750
H 0.8973 2.8602 3.4272
H -0.5463 3.8705 3.3365
H 0.3413 3.4574 1.8631
H -1.9660 0.4666 3.9357
H -1.8945 2.1260 4.5431
H -0.4813 1.0788 4.6652
H 1.4033 0.6315 3.5282
H 2.7366 -1.1195 2.4614
H 2.0545 -2.0459 0.2587
H 0.5947 -3.8349 -2.9343
H -0.7296 -2.6677 -3.1620
H 2.2058 -2.1648 -3.9276
H 1.2946 -2.1388 -6.2428
H -0.3695 -2.5062 -5.6045
H -0.3234 -0.4217 -4.2198
H 1.3366 -0.0264 -4.8668
H -1.3141 0.5588 0.2058

### CC(C)(C)c1cccc(C(=O)OCN)c1, C12H17NO2

Rotational constants (GHz): 1.339, 0.289, 0.256

32
CC(C)(C)c1cccc(C(=O)OCN)c1 C12H17NO2
C 0.5002 2.9323 -0.2749
C 0.8631 1.9458 -1.3816
C 2.3815 1.9855 -1.5862
C 0.1660 2.3903 -2.6719
C 0.4397 0.5220 -1.0396
C 0.6699 -0.5116 -1.9568
C 0.3047 -1.8219 -1.6809
C -0.3045 -2.1406 -0.4729
C -0.5393 -1.1268 0.4492
C -1.1855 -1.3915 1.7616
O -1.3980 -0.5383 2.5941
O -1.5073 -2.6810 1.9330
C -2.1473 -2.9796 3.2110
N -1.2913 -2.9367 4.3377
C -0.1701 0.1894 0.1653
H 0.9936 2.6821 0.6644
H -0.5755 2.9629 -0.1011
H 0.8221 3.9325 -0.5651
H 2.9006 1.6872 -0.6752
H 2.6968 2.9971 -1.8461
H 2.6949 1.3180 -2.3883
H 0.4294 1.7494 -3.5125
H -0.9173 2.3659 -2.5536
H 0.4617 3.4102 -2.9219
H 1.1424 -0.2908 -2.9044
H 0.4953 -2.5964 -2.4104
H -0.5943 -3.1547 -0.2454
H -2.5304 -3.9832 3.0631
H -2.9606 -2.2728 3.3419
H -0.9461 -2.0020 4.4970
H -0.5170 -3.5776 4.2530
H -0.3774 0.9349 0.9175

### CC(C)(C)c1cccc(C(=O)OCS)c1, C12H16O2S

Rotational constants (GHz): 1.218, 0.236, 0.214

31
CC(C)(C)c1cccc(C(=O)OCS)c1 C12H16O2S
C 3.0977 1.5877 0.9566
C 2.2454 0.7349 0.0207
C 2.8594 -0.6675 -0.0499
C 2.2725 1.3711 -1.3736
C 0.7999 0.6313 0.4941
C 0.3278 1.2717 1.6405
C -1.0032 1.1576 2.0384
C -1.8976 0.4030 1.2967
C -1.4415 -0.2412 0.1463
C -2.3383 -1.0602 -0.7055
O -1.9898 -1.6529 -1.6985
O -3.6087 -1.0716 -0.2549
C -4.5090 -1.8590 -1.0338
S -4.3696 -3.6293 -0.7511
C -0.1114 -0.1273 -0.2434
H 4.1203 1.6222 0.5809
H 2.7293 2.6124 1.0144
H 3.1266 1.1725 1.9644
H 2.3118 -1.3099 -0.7382
H 2.8551 -1.1418 0.9317
H 3.8915 -0.6043 -0.3971
H 1.8454 2.3739 -1.3472
H 3.3004 1.4442 -1.7316
H 1.7057 0.7810 -2.0927
H 0.9968 1.8698 2.2408
H -1.3376 1.6634 2.9330
H -2.9300 0.3099 1.5959
H -4.3683 -1.6400 -2.0870
H -5.5008 -1.5661 -0.7079
H -3.2738 -3.7907 -1.4998
H 0.1941 -0.6449 -1.1420